Isomers, calculated (isolated molecules, 298.15 K, from a machine-learned potential, ±1.2 kJ/mol):

C7H11NO2S:

isomer: ΔH relative to the lowest isomer listed (kJ/mol)
C=C[C@H](N)S/C=C/CC(=O)O: 2.7
C=C[C@H](N)S/C=C\CC(=O)O: 0.0

C3H9N3O2:

CN(CCN)[N+](=O)[O-]: 387.3
NCCCN[N+](=O)[O-]: 360.5
NCCNC[N+](=O)[O-]: 335.6
NC[C@H](N)C[N+](=O)[O-]: 313.5
NCC[C@H](N)[N+](=O)[O-]: 296.5
NCNC(=O)OCN: 0.0